Computed conformers of C[C@H](Sc1cncc(S(N)(=O)=O)c1)[C@]12CCCC[C@H]1CC2 (isolated molecules, atoms numbered as in the SMILES, hydrogens last, from a machine-learned potential, ±0.4 kJ/mol):

conformer: shape, relative energy (kJ/mol)
- 1: C1-C2-S3-C4 160°; C2-S3-C4-C5 -54°; C7-C8-S9-N10 -90°; C8-S9-N10-H28 -117°; C1-C2-C14-C15 -80°; C2 on C14 axial; C21 on C14 axial; C20 on C19 axial, 0.00
- 2: C1-C2-S3-C4 161°; C2-S3-C4-C5 -70°; C7-C8-S9-N10 -97°; C8-S9-N10-H28 -119°; C1-C2-C14-C15 62°, 2.86
- 3: C1-C2-S3-C4 167°; C2-S3-C4-C5 -72°; C7-C8-S9-N10 -97°; C8-S9-N10-H28 114°; C1-C2-C14-C15 64°, 2.91
- 4: C1-C2-S3-C4 61°; C2-S3-C4-C5 -153°; C7-C8-S9-N10 -93°; C8-S9-N10-H28 111°; C1-C2-C14-C15 -167°; C2 on C14 axial; C21 on C14 axial; C20 on C19 axial, 10.78
- 5: C1-C2-S3-C4 70°; C2-S3-C4-C5 -113°; C7-C8-S9-N10 -90°; C8-S9-N10-H28 -116°; C1-C2-C14-C15 65°, 11.56